## Deprotonation enthalpies (computed, gas phase, 298.15 K, ±2 kJ/mol)

### CC(=O)Nc1ccnc(OC(C)=O)n1

ion formed,atom,deprotonation enthalpy (kJ/mol)
CC(=O)[N-]c1ccnc(OC(C)=O)n1,N,1411.7
[CH2-]C(=O)Nc1ccnc(OC(C)=O)n1,C,1480.0
[CH2-]C(=O)Oc1nccc(NC(C)=O)n1,C,1489.5

### CC(=O)Nc1ccnc(S(C)(=O)=O)n1

ion formed,atom,deprotonation enthalpy (kJ/mol)
CC(=O)[N-]c1ccnc(S(C)(=O)=O)n1,N,1388.6
[CH2-]C(=O)Nc1ccnc(S(C)(=O)=O)n1,C,1461.9
[CH2-]S(=O)(=O)c1nccc(NC(C)=O)n1,C,1521.2

### CC(=O)Nc1nccc(C(=O)O)n1

ion formed,atom,deprotonation enthalpy (kJ/mol)
CC(=O)Nc1nccc(C(=O)[O-])n1,O,1381.6
CC(=O)[N-]c1nccc(C(=O)O)n1,N,1409.0
[CH2-]C(=O)Nc1nccc(C(=O)O)n1,C,1483.9

### CC(=O)Nc1nccc(C(C)C)n1

ion formed,atom,deprotonation enthalpy (kJ/mol)
CC(=O)[N-]c1nccc(C(C)C)n1,N,1468.2
[CH2-]C(=O)Nc1nccc(C(C)C)n1,C,1532.5

### CC(=O)Nc1nccc(CN)n1

ion formed,atom,deprotonation enthalpy (kJ/mol)
CC(=O)[N-]c1nccc(CN)n1,N,1460.8
[CH2-]C(=O)Nc1nccc(CN)n1,C,1530.1
CC(=O)Nc1nccc(C[NH-])n1,N,1576.8

### CC(=O)Nc1nccc(F)n1

ion formed,atom,deprotonation enthalpy (kJ/mol)
CC(=O)[N-]c1nccc(F)n1,N,1442.8
[CH2-]C(=O)Nc1nccc(F)n1,C,1516.4

### CC(=O)Nc1nccc(S)n1

ion formed,atom,deprotonation enthalpy (kJ/mol)
CC(=O)Nc1nccc([S-])n1,S,1356.6
CC(=O)[N-]c1nccc(S)n1,N,1456.7
[CH2-]C(=O)Nc1nccc(S)n1,C,1520.7